Isomers (computed, isolated molecules, 298.15 K):

C8H9FS (±0.009 eV)

| isomer | relative enthalpy (eV) |
| --- | --- |
| C#CC[C@@H](C=C)S/C=C/F | 0.004 |
| C#CC[C@@H](C=C)S/C=C\F | 0.000 |

C9H11N5O3S (±0.03 eV)

| isomer | relative enthalpy (eV) |
| --- | --- |
| Cn1nnnc1N(CO)S(=O)(=O)c1ccccc1 | 1.688 |
| CCc1ccoc1NS(=O)(=O)c1cnnc(N)n1 | 1.675 |
| NS(=O)(=O)[C@@H](Nc1[nH]cnc1O)c1ccccn1 | 0.000 |

C7H10 (±0.014 eV)

| isomer | relative enthalpy (eV) |
| --- | --- |
| C=C=CCC1CC1 | 0.641 |
| C=C(C)C=C=CC | 0.000 |

C10H8N2O6 (±0.012 eV)

| isomer | relative enthalpy (eV) |
| --- | --- |
| O=C(/C=C\[C@@H](O)c1ccc([N+](=O)[O-])cc1)[N+](=O)[O-] | 0.050 |
| O=C(/C=C/[C@@H](O)c1ccc([N+](=O)[O-])cc1)[N+](=O)[O-] | 0.000 |

C7H12O2 (±0.008 eV)

| isomer | relative enthalpy (eV) |
| --- | --- |
| COC/C=C\[C@@H](C)C=O | 0.042 |
| COC/C=C/[C@@H](C)C=O | 0.000 |

C13H17ClN2OS2 (±0.013 eV)

| isomer | relative enthalpy (eV) |
| --- | --- |
| O=C(N[C@@]12CCCCS[C@H]1SCC2)c1c[nH]cc1Cl | 0.012 |
| O=C(N[C@@]12CCCCS[C@@H]1SCC2)c1c[nH]cc1Cl | 0.000 |